Computed reaction enthalpies from bond strengths (isolated molecules, 298.15 K, bond dissociation enthalpies in kJ/mol, machine-learned potential, ±2 kJ/mol)

CC(=O)Nc1ccc2cc(C(N)=O)oc2c1 + O → CC(=O)NO + NC(=O)c1cc2ccccc2o1
Broken: N-C in CC(=O)Nc1ccc2cc(C(N)=O)oc2c1 462, O-H in O 496
Formed: N-O in CC(=O)NO 294, C-H in NC(=O)c1cc2ccccc2o1 473
ΔH = 958 - 767 = 191 kJ/mol

NCC1CCN1 + C → CN + CC1CCN1
Broken: N-C in NCC1CCN1 361, C-H in C 438
Formed: N-C in CN 352, C-H in CC1CCN1 423
ΔH = 799 - 775 = 24 kJ/mol